Effects of one substituent, calculated (isolated molecules, 298.15 K, machine-learned potential, ±2 kJ/mol)

**Bond dissociation enthalpy**

substituent      molecule                  product                             bond dissociation enthalpy (kJ/mol)
isopropyl        CC(C)CNC(=O)NCC#N         CC(C)CNC([NH])=O + [CH2]C#N         334.1
methyl           CCNC(=O)NCC#N             CCNC([NH])=O + [CH2]C#N             334.4
tert-butyl       CC(C)(C)CNC(=O)NCC#N      CC(C)(C)CNC([NH])=O + [CH2]C#N      335.2
H                CNC(=O)NCC#N              CNC([NH])=O + [CH2]C#N              335.2
cyclopropyl      N#CCNC(=O)NCC1CC1         [CH2]C#N + [NH]C(=O)NCC1CC1         335.5
ethyl            CCCNC(=O)NCC#N            CCCNC([NH])=O + [CH2]C#N            335.8
carbamoyl        N#CCNC(=O)NCC(N)=O        [CH2]C#N + [NH]C(=O)NCC(N)=O        336.4
phenyl           N#CCNC(=O)NCc1ccccc1      [CH2]C#N + [NH]C(=O)NCc1ccccc1      336.9
ethynyl          C#CCNC(=O)NCC#N           C#CCNC([NH])=O + [CH2]C#N           336.9
vinyl            C=CCNC(=O)NCC#N           C=CCNC([NH])=O + [CH2]C#N           337.0
mercapto         N#CCNC(=O)NCS             [CH2]C#N + [NH]C(=O)NCS             337.3
methylthio       CSCNC(=O)NCC#N            CSCNC([NH])=O + [CH2]C#N            337.8
amino            N#CCNC(=O)NCN             [CH2]C#N + [NH]C(=O)NCN             338.5
trifluoromethyl  N#CCNC(=O)NCC(F)(F)F      [CH2]C#N + [NH]C(=O)NCC(F)(F)F      339.2
hydroxymethyl    N#CCNC(=O)NCCO            [CH2]C#N + [NH]C(=O)NCCO            339.4
methoxycarbonyl  COC(=O)CNC(=O)NCC#N       COC(=O)CNC([NH])=O + [CH2]C#N       339.4
carboxy          N#CCNC(=O)NCC(=O)O        [CH2]C#N + [NH]C(=O)NCC(=O)O        339.5
chloro           N#CCNC(=O)NCCl            [CH2]C#N + [NH]C(=O)NCCl            339.6
formyl           N#CCNC(=O)NCC=O           [CH2]C#N + [NH]C(=O)NCC=O           339.8
acetyl           CC(=O)CNC(=O)NCC#N        CC(=O)CNC([NH])=O + [CH2]C#N        340.1
cyano            N#CCNC(=O)NCC#N           [CH2]C#N + N#CCNC([NH])=O           340.2
bromo            N#CCNC(=O)NCBr            [CH2]C#N + [NH]C(=O)NCBr            340.3
fluoro           N#CCNC(=O)NCF             [CH2]C#N + [NH]C(=O)NCF             340.5
hydroxy          N#CCNC(=O)NCO             [CH2]C#N + [NH]C(=O)NCO             340.6
benzyl           N#CCNC(=O)NCCc1ccccc1     [CH2]C#N + [NH]C(=O)NCCc1ccccc1     341.4
acetamido        CC(=O)NCNC(=O)NCC#N       CC(=O)NCNC([NH])=O + [CH2]C#N       341.7
methylsulfonyl   CS(=O)(=O)CNC(=O)NCC#N    CS(=O)(=O)CNC([NH])=O + [CH2]C#N    341.8
aminomethyl      N#CCNC(=O)NCCN            [CH2]C#N + [NH]C(=O)NCCN            342.0
acetoxy          CC(=O)OCNC(=O)NCC#N       CC(=O)OCNC([NH])=O + [CH2]C#N       342.5
nitro            N#CCNC(=O)NC[N+](=O)[O-]  [CH2]C#N + [NH]C(=O)NC[N+](=O)[O-]  343.5
methoxy          COCNC(=O)NCC#N            COCNC([NH])=O + [CH2]C#N            344.6
dimethylamino    CN(C)CNC(=O)NCC#N         CN(C)CNC([NH])=O + [CH2]C#N         347.2

substituent                molecule                        product                               bond dissociation enthalpy (kJ/mol)
H                          C#CCCC(=O)NC                    C#CCC[C]=O + C[NH]                    404.2
amino                      C#CCCC(=O)NCN                   C#CCC[C]=O + [NH]CN                   405.1
isopropyl                  C#CCCC(=O)NCC(C)C               C#CCC[C]=O + CC(C)C[NH]               407.8
trifluoromethyl            C#CCCC(=O)NCC(F)(F)F            C#CCC[C]=O + [NH]CC(F)(F)F            408.4
4-(trifluoromethyl)phenyl  C#CCCC(=O)NCc1ccc(C(F)(F)F)cc1  C#CCC[C]=O + [NH]Cc1ccc(C(F)(F)F)cc1  410.5
dihydroxyboryl             C#CCCC(=O)NCB(O)O               C#CCC[C]=O + [NH]CB(O)O               411.0

**Proton affinity**

substituent      molecule                           product                                proton affinity (kJ/mol)
cyano            N#CC1CCN([N+](=O)[O-])C1           N#CC1CC[NH+]([N+](=O)[O-])C1           795.5
nitro            O=[N+]([O-])C1CCN([N+](=O)[O-])C1  O=[N+]([O-])C1CC[NH+]([N+](=O)[O-])C1  800.6
trifluoromethyl  O=[N+]([O-])N1CCC(C(F)(F)F)C1      O=[N+]([O-])[NH+]1CCC(C(F)(F)F)C1      804.2
fluoro           O=[N+]([O-])N1CCC(F)C1             O=[N+]([O-])[NH+]1CCC(F)C1             805.9
chloro           O=[N+]([O-])N1CCC(Cl)C1            O=[N+]([O-])[NH+]1CCC(Cl)C1            811.5
bromo            O=[N+]([O-])N1CCC(Br)C1            O=[N+]([O-])[NH+]1CCC(Br)C1            813.5
mercapto         O=[N+]([O-])N1CCC(S)C1             O=[N+]([O-])[NH+]1CCC(S)C1             820.9
H                O=[N+]([O-])N1CCCC1                O=[N+]([O-])[NH+]1CCCC1                822.2
ethynyl          C#CC1CCN([N+](=O)[O-])C1           C#CC1CC[NH+]([N+](=O)[O-])C1           823.0
methyl           CC1CCN([N+](=O)[O-])C1             CC1CC[NH+]([N+](=O)[O-])C1             827.3
vinyl            C=CC1CCN([N+](=O)[O-])C1           C=CC1CC[NH+]([N+](=O)[O-])C1           827.7
ethyl            CCC1CCN([N+](=O)[O-])C1            CCC1CC[NH+]([N+](=O)[O-])C1            829.8
hydroxy          O=[N+]([O-])N1CCC(O)C1             O=[N+]([O-])[NH+]1CCC(O)C1             830.2
cyclopropyl      O=[N+]([O-])N1CCC(C2CC2)C1         O=[N+]([O-])[NH+]1CCC(C2CC2)C1         831.2
formyl           O=CC1CCN([N+](=O)[O-])C1           O=CC1CC[NH+]([N+](=O)[O-])C1           831.5
isopropyl        CC(C)C1CCN([N+](=O)[O-])C1         CC(C)C1CC[NH+]([N+](=O)[O-])C1         831.6
methylthio       CSC1CCN([N+](=O)[O-])C1            CSC1CC[NH+]([N+](=O)[O-])C1            834.4
tert-butyl       CC(C)(C)C1CCN([N+](=O)[O-])C1      CC(C)(C)C1CC[NH+]([N+](=O)[O-])C1      834.5
methylsulfonyl   CS(=O)(=O)C1CCN([N+](=O)[O-])C1    CS(=O)(=O)C1CC[NH+]([N+](=O)[O-])C1    835.0
methoxy          COC1CCN([N+](=O)[O-])C1            COC1CC[NH+]([N+](=O)[O-])C1            835.4
phenyl           O=[N+]([O-])N1CCC(c2ccccc2)C1      O=[N+]([O-])[NH+]1CCC(c2ccccc2)C1      835.6
carboxy          O=C(O)C1CCN([N+](=O)[O-])C1        O=C(O)C1CC[NH+]([N+](=O)[O-])C1        838.7
acetoxy          CC(=O)OC1CCN([N+](=O)[O-])C1       CC(=O)OC1CC[NH+]([N+](=O)[O-])C1       846.1
amino            NC1CCN([N+](=O)[O-])C1             NC1CC[NH+]([N+](=O)[O-])C1             846.7
dimethylamino    CN(C)C1CCN([N+](=O)[O-])C1         CN(C)C1CC[NH+]([N+](=O)[O-])C1         846.7
methoxycarbonyl  COC(=O)C1CCN([N+](=O)[O-])C1       COC(=O)C1CC[NH+]([N+](=O)[O-])C1       849.8
acetyl           CC(=O)C1CCN([N+](=O)[O-])C1        CC(=O)C1CC[NH+]([N+](=O)[O-])C1        851.4
benzyl           O=[N+]([O-])N1CCC(Cc2ccccc2)C1     O=[N+]([O-])[NH+]1CCC(Cc2ccccc2)C1     860.5
carbamoyl        NC(=O)C1CCN([N+](=O)[O-])C1        NC(=O)C1CC[NH+]([N+](=O)[O-])C1        864.6
hydroxymethyl    O=[N+]([O-])N1CCC(CO)C1            O=[N+]([O-])[NH+]1CCC(CO)C1            865.3
aminomethyl      NCC1CCN([N+](=O)[O-])C1            NCC1CC[NH+]([N+](=O)[O-])C1            877.8
acetamido        CC(=O)NC1CCN([N+](=O)[O-])C1       CC(=O)NC1CC[NH+]([N+](=O)[O-])C1       880.8